Computed conformers (isolated molecules, atoms numbered as in the SMILES, hydrogens last, machine-learned potential, ±0.4 kJ/mol):

C#CC[P@@H]COC(C)=O

conformer  shape                                                                     relative energy (kJ/mol)
1          C2-C3-P4-C5 70°; C3-P4-C5-O6 50°; P4-C5-O6-C7 86°; C5-O6-C7-C8 -179°      0.00
2          C2-C3-P4-C5 -164°; C3-P4-C5-O6 50°; P4-C5-O6-C7 86°; C5-O6-C7-C8 -178°    3.05
3          C2-C3-P4-C5 -48°; C3-P4-C5-O6 -74°; P4-C5-O6-C7 -175°; C5-O6-C7-C8 -179°  3.15
4          C2-C3-P4-C5 -78°; C3-P4-C5-O6 41°; P4-C5-O6-C7 83°; C5-O6-C7-C8 -179°     3.52
5          C2-C3-P4-C5 -167°; C3-P4-C5-O6 50°; P4-C5-O6-C7 -178°; C5-O6-C7-C8 180°   4.54

C#CC[P@@H]C[S@@](C)=O

conformer  shape                                                  relative energy (kJ/mol)
1          C2-C3-P4-C5 -49°; C3-P4-C5-S6 -85°; P4-C5-S6-C7 -72°   0.00
2          C2-C3-P4-C5 69°; C3-P4-C5-S6 76°; P4-C5-S6-C7 -170°    3.95
3          C2-C3-P4-C5 -161°; C3-P4-C5-S6 -84°; P4-C5-S6-C7 -70°  6.43
4          C2-C3-P4-C5 70°; C3-P4-C5-S6 68°; P4-C5-S6-C7 82°      9.23

C#CC[P@@H]N

conformer  shape                                  relative energy (kJ/mol)
1          C2-C3-P4-N5 -49°; C3-P4-N5-H10 -161°   0.00
2          C2-C3-P4-N5 71°; C3-P4-N5-H10 38°      5.88
3          C2-C3-P4-N5 -165°; C3-P4-N5-H10 -152°  6.08
4          C2-C3-P4-N5 -163°; C3-P4-N5-H10 -101°  6.73
5          C2-C3-P4-N5 76°; C3-P4-N5-H10 -149°    9.43

C#CC[P@@H]c1ccncc1

conformer  shape                                relative energy (kJ/mol)
1          C2-C3-P4-C5 -51°; C3-P4-C5-C6 93°    0.00
2          C2-C3-P4-C5 75°; C3-P4-C5-C6 97°     2.77
3          C2-C3-P4-C5 -168°; C3-P4-C5-C6 100°  3.77